**Bond lengths and angles, calculated (isolated molecules, atoms numbered as in the SMILES, hydrogens last)**

NC[C@H]1CCC[C@@H]1O

bond: length (Å)
- N1-C2: 1.470
- C2-C3: 1.515
- C3-C4: 1.526
- C4-C5: 1.546
- C5-C6: 1.544
- C6-C7: 1.521
- C7-O8: 1.410
- C7-C3: 1.527
- N1-H9: 1.013
- N1-H10: 1.011
- C2-H11: 1.096
- C2-H12: 1.092
- C3-H13: 1.097
- C4-H14: 1.089
- C4-H15: 1.093
- C5-H16: 1.089
- C5-H17: 1.088
- C6-H18: 1.090
- C6-H19: 1.088
- C7-H20: 1.101
- O8-H21: 0.967

angle: value (degrees)
- N1-C2-C3: 110.1
- C2-C3-C4: 114.4
- C2-C3-C7: 113.8
- C4-C3-C7: 102.1
- C3-C4-C5: 104.8
- C4-C5-C6: 105.8
- C5-C6-C7: 105.0
- C6-C7-O8: 111.1
- C6-C7-C3: 103.5
- O8-C7-C3: 114.8

NC[C@H]1CCC[C@H]1S

bond: length (Å)
- N1-C2: 1.464
- C2-C3: 1.515
- C3-C4: 1.538
- C4-C5: 1.546
- C5-C6: 1.537
- C6-C7: 1.528
- C7-S8: 1.822
- C7-C3: 1.534
- N1-H9: 1.013
- N1-H10: 1.011
- C2-H11: 1.091
- C2-H12: 1.097
- C3-H13: 1.098
- C4-H14: 1.090
- C4-H15: 1.089
- C5-H16: 1.088
- C5-H17: 1.089
- C6-H18: 1.089
- C6-H19: 1.092
- C7-H20: 1.086
- S8-H21: 1.339

angle: value (degrees)
- N1-C2-C3: 110.8
- C2-C3-C4: 113.2
- C2-C3-C7: 116.4
- C4-C3-C7: 104.5
- C3-C4-C5: 106.0
- C4-C5-C6: 105.4
- C5-C6-C7: 104.7
- C6-C7-S8: 108.4
- C6-C7-C3: 102.0
- S8-C7-C3: 113.6

NC[C@H]1CCC[C@@H]1S

bond: length (Å)
- N1-C2: 1.464
- C2-C3: 1.516
- C3-C4: 1.529
- C4-C5: 1.525
- C5-C6: 1.535
- C6-C7: 1.550
- C7-S8: 1.815
- C7-C3: 1.540
- N1-H9: 1.013
- N1-H10: 1.011
- C2-H11: 1.097
- C2-H12: 1.092
- C3-H13: 1.095
- C4-H14: 1.090
- C4-H15: 1.094
- C5-H16: 1.091
- C5-H17: 1.089
- C6-H18: 1.090
- C6-H19: 1.089
- C7-H20: 1.090
- S8-H21: 1.339

angle: value (degrees)
- N1-C2-C3: 111.3
- C2-C3-C4: 113.2
- C2-C3-C7: 114.2
- C4-C3-C7: 103.5
- C3-C4-C5: 103.0
- C4-C5-C6: 103.7
- C5-C6-C7: 105.7
- C6-C7-S8: 109.2
- C6-C7-C3: 106.0
- S8-C7-C3: 115.2

O=C(O)[C@H]1CCC[C@H]1C1CC1

bond: length (Å)
- O1=C2: 1.206
- C2-O3: 1.350
- C2-C4: 1.503
- C4-C5: 1.533
- C5-C6: 1.546
- C6-C7: 1.539
- C7-C8: 1.531
- C8-C9: 1.501
- C9-C10: 1.500
- C10-C11: 1.505
- C8-C4: 1.547
- C11-C9: 1.502
- O3-H12: 0.966
- C4-H13: 1.088
- C5-H14: 1.090
- C5-H15: 1.088
- C6-H16: 1.089
- C6-H17: 1.087
- C7-H18: 1.090
- C7-H19: 1.089
- C8-H20: 1.096
- C9-H21: 1.084
- C10-H22: 1.079
- C10-H23: 1.081
- C11-H24: 1.079
- C11-H25: 1.081

angle: value (degrees)
- O1-C2-O3: 122.0
- O1-C2-C4: 125.6
- O3-C2-C4: 112.4
- C2-C4-C5: 111.2
- C2-C4-C8: 110.3
- C5-C4-C8: 102.7
- C4-C5-C6: 106.2
- C5-C6-C7: 106.0
- C6-C7-C8: 105.5
- C7-C8-C9: 114.7
- C7-C8-C4: 103.3
- C9-C8-C4: 115.8
- C8-C9-C10: 119.5
- C8-C9-C11: 119.1